## Acidities, computed (gas phase, 298.15 K, ±0.5 kcal/mol)

### Nc1cnc(Br)cn1

ion formed         atom  deprotonation enthalpy (kcal/mol)
[NH-]c1cnc(Br)cn1  N     351.5

### O=[N+]([O-])c1ccc(O)s1

ion formed                 atom  deprotonation enthalpy (kcal/mol)
O=[N+]([O-])c1ccc([O-])s1  O     312.9

### NCNC(=O)OCCO

ion formed        atom  deprotonation enthalpy (kcal/mol)
NC[N-]C(=O)OCCO   N     351.3
NCNC(=O)OCC[O-]   O     372.6
[NH-]CNC(=O)OCCO  N     376.6